Calculated molecules in contact (isolated molecules, best geometry found, against the relaxed molecules far apart, ±0.1 kcal/mol)

pair: energy gained on contact (kcal/mol)
C1CCOC1 with Nc1ccccc1: 5.8